Reaction thermochemistry, computed (isolated molecules, 298.15 K, ±0.6 kcal/mol)

| reaction | type | heat of reaction (kcal/mol) |
| --- | --- | --- |
| Cc1cnno1 + ClCl → ClCc1cnno1 + Cl | chlorination of a saturated carbon | -23.3 |
| Cc1cnno1 + ClCl → Cc1onnc1Cl + Cl | chlorination of the aromatic ring | -24.7 |
| Cc1cnoc1CCO + ClCl → Cc1c(Cl)noc1CCO + Cl | chlorination of the aromatic ring | -27.7 |
| Cc1cnoc1CCO + O[N+](=O)[O-] → Cc1c([N+](=O)[O-])noc1CCO + O | nitration of the aromatic ring with nitric acid | -22.9 |
| Cc1cnsc1 + O[N+](=O)[O-] → Cc1csnc1[N+](=O)[O-] + O | nitration of the aromatic ring with nitric acid | -25.8 |
| Cc1cnsc1 + ClCl → Cc1csnc1Cl + Cl | chlorination of the aromatic ring | -30.1 |
| Cc1cnsn1 + ClCl → Cc1nsnc1Cl + Cl | chlorination of the aromatic ring | -28.6 |
| Cc1cnsn1 + ClCl → ClCc1cnsn1 + Cl | chlorination of a saturated carbon | -25.1 |
| Cc1conc1CO + ClCl → Cc1c(CO)noc1Cl + Cl | chlorination of the aromatic ring | -27.4 |
| Cc1conc1CO + ClCl → Cc1conc1C(O)Cl + Cl | chlorination of a saturated carbon | -32.5 |